**Heats of reaction (computed, isolated molecules, 298.15 K, ±0.6 kcal/mol)**

{"reaction": "O=CC1(Br)CCCCC1 + ClCl (chlorine) -> O=CC1(Br)CCCC(Cl)C1 + Cl (hydrogen chloride)", "delta_h_kcal_per_mol": -30.9}
{"reaction": "O=CC1(Br)CCCCC1 + CN (methylamine) -> CN=CC1(Br)CCCCC1 + O (water)", "delta_h_kcal_per_mol": -5.7}